Conformers of CC(=O)[C@H]1C[C@H]1/C=C\CN (calculated, gas phase, atoms numbered as in the SMILES, hydrogens last, ±0.1 kcal/mol)

| conformer | shape | energy above the lowest (kcal/mol) |
| --- | --- | --- |
| 1 | C1-C2-C4-C5 169°; C5-C6-C7-C8 -153°; C7-C8-C9-N10 127°; C8-C9-N10-H22 177° | 0.00 |
| 2 | C1-C2-C4-C5 157°; C5-C6-C7-C8 135°; C7-C8-C9-N10 -115°; C8-C9-N10-H22 -73° | 0.13 |
| 3 | C1-C2-C4-C5 170°; C5-C6-C7-C8 -29°; C7-C8-C9-N10 105°; C8-C9-N10-H22 -57°; hydrogen bond N10-H···O3 2.29 Å | 0.86 |
| 4 | C1-C2-C4-C5 0°; C5-C6-C7-C8 144°; C7-C8-C9-N10 -127°; C8-C9-N10-H22 78° | 1.29 |